Calculated positions (Å), relaxed molecules. Atoms in the order of the SMILES, hydrogens last

**N#C[C@](O)(CCC(=O)O)c1ccc(N)cc1**

atom x y z
N1 2.05 -2.51 0.16
C2 1.16 -1.81 -0.05
C3 0.06 -0.86 -0.39
O4 -1.07 -1.59 -0.79
C5 0.58 0.09 -1.49
C6 1.40 -0.51 -2.63
C7 0.66 -1.38 -3.60
O8 -0.43 -1.89 -3.43
O9 1.35 -1.56 -4.74
C10 -0.31 -0.05 0.84
C11 -1.63 0.30 1.07
C12 -1.97 1.09 2.16
C13 -0.99 1.55 3.05
N14 -1.34 2.28 4.18
C15 0.34 1.19 2.81
C16 0.67 0.40 1.72
H17 -0.97 -1.82 -1.73
H18 1.21 0.84 -1.01
H19 -0.30 0.61 -1.88
H20 2.22 -1.12 -2.23
H21 1.87 0.29 -3.20
H22 0.83 -2.15 -5.29
H23 -2.40 -0.06 0.41
H24 -3.01 1.35 2.34
H25 -2.20 2.79 4.10
H26 -0.60 2.86 4.55
H27 1.11 1.51 3.50
H28 1.71 0.12 1.58

**CCc1ncccc1[S@](C)=O**

atom x y z
C1 0.30 -0.07 2.61
C2 -0.75 -0.52 1.60
C3 -0.75 0.33 0.36
N4 -1.11 1.61 0.54
C5 -1.13 2.42 -0.52
C6 -0.79 2.02 -1.81
C7 -0.42 0.70 -2.00
C8 -0.38 -0.15 -0.90
S9 0.05 -1.86 -1.21
C10 1.74 -1.77 -0.59
O11 0.17 -2.00 -2.68
H12 0.26 -0.68 3.51
H13 1.31 -0.15 2.20
H14 0.13 0.97 2.88
H15 -1.74 -0.44 2.05
H16 -0.61 -1.57 1.33
H17 -1.44 3.44 -0.32
H18 -0.84 2.72 -2.63
H19 -0.17 0.30 -2.98
H20 2.26 -0.99 -1.14
H21 1.72 -1.55 0.48
H22 2.19 -2.74 -0.77

**N#Cc1ccc(/C=C\[C@H]2C[C@H]2CN)cc1**

atom x y z
N1 3.82 -1.51 -4.61
C2 3.23 -1.43 -3.62
C3 2.49 -1.34 -2.39
C4 1.61 -0.27 -2.18
C5 0.90 -0.18 -0.99
C6 1.05 -1.15 0.01
C7 0.34 -1.08 1.29
C8 -0.89 -0.58 1.51
C9 -1.82 -0.06 0.50
C10 -3.21 0.37 0.91
C11 -2.22 1.41 0.50
C12 -1.61 2.34 1.50
N13 -0.25 2.69 1.09
C14 1.96 -2.19 -0.21
C15 2.67 -2.30 -1.39
H16 1.50 0.48 -2.95
H17 0.25 0.67 -0.83
H18 0.87 -1.50 2.13
H19 -1.24 -0.59 2.54
H20 -1.73 -0.50 -0.48
H21 -4.03 0.14 0.25
H22 -3.44 0.30 1.96
H23 -2.35 1.84 -0.49
H24 -2.19 3.26 1.54
H25 -1.66 1.89 2.50
H26 0.11 3.45 1.65
H27 0.36 1.90 1.24
H28 2.10 -2.93 0.57
H29 3.35 -3.12 -1.55

**N/C=C/C=C/C=C\[SiH3]**

atom x y z
N1 1.69 -3.87 1.16
C2 1.48 -2.51 1.33
C3 0.77 -1.72 0.50
C4 0.52 -0.33 0.79
C5 -0.17 0.51 0.00
C6 -0.39 1.90 0.34
C7 -1.08 2.80 -0.39
Si8 -1.92 2.48 -2.02
H9 1.54 -4.22 0.23
H10 2.52 -4.24 1.59
H11 1.87 -2.11 2.25
H12 0.37 -2.13 -0.42
H13 0.93 0.05 1.72
H14 -0.58 0.14 -0.93
H15 0.06 2.22 1.28
H16 -1.15 3.80 0.01
H17 -2.05 3.76 -2.75
H18 -3.27 1.92 -1.84
H19 -1.14 1.54 -2.85

**BrC/C=C\c1ccco1**

atom x y z
Br1 2.95 1.53 -0.11
C2 2.31 -0.29 0.26
C3 1.63 -0.88 -0.91
C4 0.30 -0.86 -1.12
C5 -0.69 -0.19 -0.32
C6 -0.69 0.87 0.55
C7 -2.04 1.05 0.97
C8 -2.76 0.11 0.32
O9 -1.97 -0.66 -0.46
H10 1.65 -0.19 1.12
H11 3.21 -0.83 0.53
H12 2.26 -1.39 -1.63
H13 -0.09 -1.39 -1.98
H14 0.16 1.47 0.81
H15 -2.42 1.80 1.64
H16 -3.81 -0.15 0.32

**C/C(=C/B(O)O)[Si](C)(C)C**

atom x y z
C1 -1.03 -0.73 2.10
C2 -0.64 -0.63 0.65
C3 -1.20 -1.50 -0.22
B4 -0.99 -1.65 -1.76
O5 -1.78 -2.48 -2.51
O6 0.00 -0.98 -2.43
Si7 0.59 0.75 0.22
C8 -0.12 1.93 -1.04
C9 2.23 0.04 -0.32
C10 0.89 1.74 1.79
H11 -0.15 -0.91 2.73
H12 -1.47 0.20 2.46
H13 -1.75 -1.53 2.27
H14 -1.90 -2.21 0.21
H15 -2.46 -2.91 -1.99
H16 -0.02 -1.20 -3.37
H17 -1.06 2.35 -0.68
H18 0.57 2.76 -1.21
H19 -0.31 1.44 -1.99
H20 2.12 -0.55 -1.23
H21 2.95 0.84 -0.50
H22 2.64 -0.60 0.46
H23 1.60 2.54 1.58
H24 1.31 1.13 2.59
H25 -0.02 2.20 2.16

**CS(=O)(=O)COCOCBr**

atom x y z
C1 0.70 -0.23 -2.57
S2 -0.49 -0.98 -1.51
O3 0.20 -1.86 -0.62
O4 -1.59 -1.45 -2.29
C5 -1.11 0.41 -0.56
O6 -0.04 1.04 0.10
C7 -0.29 1.31 1.46
O8 -0.44 0.14 2.22
C9 0.69 -0.65 2.30
Br10 2.11 0.19 3.38
H11 1.44 0.28 -1.95
H12 1.16 -1.04 -3.13
H13 0.20 0.46 -3.24
H14 -1.61 1.09 -1.26
H15 -1.83 -0.03 0.12
H16 0.56 1.89 1.80
H17 -1.22 1.85 1.58
H18 1.14 -0.86 1.34
H19 0.42 -1.55 2.83

**C[Si](C)(C)C/C(=N\O)[N+](=O)[O-]**

atom x y z
C1 -1.27 1.61 -0.44
Si2 0.20 0.81 0.40
C3 1.58 2.04 0.65
C4 -0.32 0.05 2.01
C5 0.88 -0.56 -0.73
C6 -0.13 -1.59 -1.03
N7 -0.35 -2.71 -0.46
O8 0.56 -2.92 0.57
N9 -1.08 -1.32 -2.14
O10 -2.14 -1.91 -2.15
O11 -0.71 -0.50 -2.97
H12 -1.00 2.01 -1.42
H13 -2.09 0.91 -0.58
H14 -1.64 2.44 0.17
H15 1.89 2.48 -0.30
H16 1.25 2.86 1.29
H17 2.44 1.57 1.11
H18 0.52 -0.44 2.51
H19 -0.73 0.80 2.68
H20 -1.10 -0.71 1.86
H21 1.72 -1.03 -0.23
H22 1.22 -0.11 -1.66
H23 0.31 -3.78 0.89